# Computed reaction enthalpies from bond strengths (gas phase, 298.15 K, bond dissociation enthalpies in kcal/mol, ±0.5 kcal/mol)

Cc1coc(N(C)C)n1 + Cl → Cc1coc(Cl)n1 + CNC; broken C-N in Cc1coc(N(C)C)n1 107.6, Cl-H in Cl 103.0; formed C-Cl in Cc1coc(Cl)n1 99.4, N-H in CNC 93.8; ΔH 210.6 - 193.2 = 17.4 kcal/mol